**Computed electron affinities of radicals (gas phase, 298.15 K, from a machine-learned potential, ±0.02 eV)**

{"radical": "COC1C[CH]C(=O)C(C)C1", "anion": "COC1C[CH-]C(=O)C(C)C1", "electron_affinity_ev": 1.752}
{"radical": "COC1CCC(=O)[C](C)C1", "anion": "COC1CCC(=O)[C-](C)C1", "electron_affinity_ev": 1.611}
{"radical": "[CH2]C(=O)CC(C)C(=O)NCN(C)C", "anion": "[CH2-]C(=O)CC(C)C(=O)NCN(C)C", "electron_affinity_ev": 2.680}
{"radical": "CC(=O)[CH]C(C)C(=O)NCN(C)C", "anion": "CC(=O)[CH-]C(C)C(=O)NCN(C)C", "electron_affinity_ev": 2.502}
{"radical": "C[C](CC(C)=O)C(=O)NCN(C)C", "anion": "CC(=O)C[C-](C)C(=O)NCN(C)C", "electron_affinity_ev": 1.687}
{"radical": "CC(=O)CC(C)C(=O)[N]CN(C)C", "anion": "CC(=O)CC(C)C(=O)[N-]CN(C)C", "electron_affinity_ev": 2.924}
{"radical": "O=C(O)[CH]Nc1cccc(C(=O)O)c1", "anion": "O=C(O)[CH-]Nc1cccc(C(=O)O)c1", "electron_affinity_ev": 1.668}
{"radical": "O=C(O)C[N]c1cccc(C(=O)O)c1", "anion": "O=C(O)C[N-]c1cccc(C(=O)O)c1", "electron_affinity_ev": 2.780}
{"radical": "[O]C(=O)c1cccc(NCC(=O)O)c1", "anion": "O=C(O)CNc1cccc(C(=O)[O-])c1", "electron_affinity_ev": 3.777}
{"radical": "[O]Cc1cccc2ccc([N+](=O)[O-])cc12", "anion": "O=[N+]([O-])c1ccc2cccc(C[O-])c2c1", "electron_affinity_ev": 2.590}